# Acidities of C#CCN(C)C(=O)CCC, computed (isolated molecules, 298.15 K, machine-learned potential, ±2 kJ/mol)

| ion formed | atom | deprotonation enthalpy (kJ/mol) |
| --- | --- | --- |
| [C-]#CCN(C)C(=O)CCC | C | 1544 |
| C#CCN(C)C(=O)[CH-]CC | C | 1551 |